Bond strengths (calculated, gas phase, 298.15 K, some bonds left out, machine-learned potential, ±0.4 kcal/mol):

O=C(CC1CC1)NCF:

{"bond": "C-C", "radicals_formed": "O=[C]NCF + [CH2]C1CC1", "bond_dissociation_enthalpy_kcal_per_mol": 84.2}
{"bond": "C-C", "radicals_formed": "[CH2]C(=O)NCF + [CH]1CC1", "bond_dissociation_enthalpy_kcal_per_mol": 93.6}
{"bond": "C-N", "radicals_formed": "O=[C]CC1CC1 + [NH]CF", "bond_dissociation_enthalpy_kcal_per_mol": 94.2}
{"bond": "C-N", "radicals_formed": "[NH]C(=O)CC1CC1 + [CH2]F", "bond_dissociation_enthalpy_kcal_per_mol": 99.7}
{"bond": "C-F", "radicals_formed": "[CH2]NC(=O)CC1CC1 + fluorine atom, [F]", "bond_dissociation_enthalpy_kcal_per_mol": 107.2}
{"bond": "C-H", "radicals_formed": "O=C([CH]C1CC1)NCF + hydrogen atom, [H]", "bond_dissociation_enthalpy_kcal_per_mol": 90.4}
{"bond": "C-H", "radicals_formed": "O=C(C[C]1CC1)NCF + hydrogen atom, [H]", "bond_dissociation_enthalpy_kcal_per_mol": 106.3}
{"bond": "C-H", "radicals_formed": "O=C(CC1[CH]C1)NCF + hydrogen atom, [H]", "bond_dissociation_enthalpy_kcal_per_mol": 108.8}
{"bond": "N-H", "radicals_formed": "O=C(CC1CC1)[N]CF + hydrogen atom, [H]", "bond_dissociation_enthalpy_kcal_per_mol": 108.2}
{"bond": "C-H", "radicals_formed": "O=C(CC1CC1)N[CH]F + hydrogen atom, [H]", "bond_dissociation_enthalpy_kcal_per_mol": 98.0}

FCC1CSCS1:

{"bond": "C-F", "radicals_formed": "fluorine atom, [F] + [CH2]C1CSCS1", "bond_dissociation_enthalpy_kcal_per_mol": 112.8}
{"bond": "C-C", "radicals_formed": "[CH2]F + [CH]1CSCS1", "bond_dissociation_enthalpy_kcal_per_mol": 84.8}
{"bond": "C-H", "radicals_formed": "F[CH]C1CSCS1 + hydrogen atom, [H]", "bond_dissociation_enthalpy_kcal_per_mol": 100.5}
{"bond": "C-H", "radicals_formed": "FC[C]1CSCS1 + hydrogen atom, [H]", "bond_dissociation_enthalpy_kcal_per_mol": 92.9}
{"bond": "C-H", "radicals_formed": "FCC1[CH]SCS1 + hydrogen atom, [H]", "bond_dissociation_enthalpy_kcal_per_mol": 93.5}
{"bond": "C-H", "radicals_formed": "FCC1CS[CH]S1 + hydrogen atom, [H]", "bond_dissociation_enthalpy_kcal_per_mol": 87.4}

CN(C)COCS:

{"bond": "C-N", "radicals_formed": "methyl radical, [CH3] + C[N]COCS", "bond_dissociation_enthalpy_kcal_per_mol": 79.4}
{"bond": "C-N", "radicals_formed": "C[N]C + [CH2]OCS", "bond_dissociation_enthalpy_kcal_per_mol": 81.3}
{"bond": "C-O", "radicals_formed": "[CH2]N(C)C + [O]CS", "bond_dissociation_enthalpy_kcal_per_mol": 81.5}
{"bond": "C-O", "radicals_formed": "CN(C)C[O] + [CH2]S", "bond_dissociation_enthalpy_kcal_per_mol": 79.7}
{"bond": "C-S", "radicals_formed": "[CH2]OCN(C)C + sulfanyl radical, [SH]", "bond_dissociation_enthalpy_kcal_per_mol": 72.0}
{"bond": "C-H", "radicals_formed": "[CH2]N(C)COCS + hydrogen atom, [H]", "bond_dissociation_enthalpy_kcal_per_mol": 93.7}
{"bond": "C-H", "radicals_formed": "CN(C)[CH]OCS + hydrogen atom, [H]", "bond_dissociation_enthalpy_kcal_per_mol": 93.7}
{"bond": "C-H", "radicals_formed": "CN(C)CO[CH]S + hydrogen atom, [H]", "bond_dissociation_enthalpy_kcal_per_mol": 93.5}
{"bond": "S-H", "radicals_formed": "CN(C)COC[S] + hydrogen atom, [H]", "bond_dissociation_enthalpy_kcal_per_mol": 86.7}

COC=CC[SiH3]:

{"bond": "C-O", "radicals_formed": "methyl radical, [CH3] + [O]C=CC[SiH3]", "bond_dissociation_enthalpy_kcal_per_mol": 57.6}
{"bond": "C-O", "radicals_formed": "methoxy radical, C[O] + [CH]=CC[SiH3]", "bond_dissociation_enthalpy_kcal_per_mol": 99.9}
{"bond": "C-C", "radicals_formed": "[CH]=COC + [CH2][SiH3]", "bond_dissociation_enthalpy_kcal_per_mol": 98.9}
{"bond": "C-Si", "radicals_formed": "[CH2]C=COC + [SiH3]", "bond_dissociation_enthalpy_kcal_per_mol": 71.0}
{"bond": "C-H", "radicals_formed": "[CH2]OC=CC[SiH3] + hydrogen atom, [H]", "bond_dissociation_enthalpy_kcal_per_mol": 97.0}
{"bond": "C-H", "radicals_formed": "CO[C]=CC[SiH3] + hydrogen atom, [H]", "bond_dissociation_enthalpy_kcal_per_mol": 109.2}
{"bond": "C-H", "radicals_formed": "COC=[C]C[SiH3] + hydrogen atom, [H]", "bond_dissociation_enthalpy_kcal_per_mol": 108.0}
{"bond": "C-H", "radicals_formed": "COC=C[CH][SiH3] + hydrogen atom, [H]", "bond_dissociation_enthalpy_kcal_per_mol": 83.6}
{"bond": "Si-H", "radicals_formed": "COC=CC[SiH2] + hydrogen atom, [H]", "bond_dissociation_enthalpy_kcal_per_mol": 92.1}

NCCC=CC(=O)OO:

{"bond": "C-N", "radicals_formed": "amino radical, [NH2] + [CH2]CC=CC(=O)OO", "bond_dissociation_enthalpy_kcal_per_mol": 86.8}
{"bond": "C-C", "radicals_formed": "[CH2]N + [CH2]C=CC(=O)OO", "bond_dissociation_enthalpy_kcal_per_mol": 66.7}
{"bond": "C-C", "radicals_formed": "[CH2]CN + [CH]=CC(=O)OO", "bond_dissociation_enthalpy_kcal_per_mol": 105.1}
{"bond": "C-O", "radicals_formed": "NCCC=C[C]=O + [O]O", "bond_dissociation_enthalpy_kcal_per_mol": 82.1}
{"bond": "O-O", "radicals_formed": "NCCC=CC([O])=O + hydroxyl radical, [OH]", "bond_dissociation_enthalpy_kcal_per_mol": 46.1}
{"bond": "N-H", "radicals_formed": "[NH]CCC=CC(=O)OO + hydrogen atom, [H]", "bond_dissociation_enthalpy_kcal_per_mol": 100.2}
{"bond": "C-H", "radicals_formed": "N[CH]CC=CC(=O)OO + hydrogen atom, [H]", "bond_dissociation_enthalpy_kcal_per_mol": 91.8}
{"bond": "C-H", "radicals_formed": "NC[CH]C=CC(=O)OO + hydrogen atom, [H]", "bond_dissociation_enthalpy_kcal_per_mol": 84.5}
{"bond": "C-H", "radicals_formed": "NCC[C]=CC(=O)OO + hydrogen atom, [H]", "bond_dissociation_enthalpy_kcal_per_mol": 109.2}
{"bond": "C-H", "radicals_formed": "NCCC=[C]C(=O)OO + hydrogen atom, [H]", "bond_dissociation_enthalpy_kcal_per_mol": 114.0}
{"bond": "O-H", "radicals_formed": "NCCC=CC(=O)O[O] + hydrogen atom, [H]", "bond_dissociation_enthalpy_kcal_per_mol": 97.3}